Conformers, computed (gas phase, atoms numbered as in the SMILES, hydrogens last, ±0.4 kJ/mol)

O=C(Nc1c[nH]nn1)[C@H]1CCNC[C@@H](CO)C1

conformer,shape,relative energy (kJ/mol)
1,O1-C2-N3-C4 -2°; C2-N3-C4-C5 1°; O1-C2-C9-C10 -46°; C13-C14-C15-O16 -172°; C14-C15-O16-H32 69°,0.0
2,O1-C2-N3-C4 2°; C2-N3-C4-C5 0°; O1-C2-C9-C10 -73°; C13-C14-C15-O16 60°; C14-C15-O16-H32 71°,2.6
3,O1-C2-N3-C4 -1°; C2-N3-C4-C5 0°; O1-C2-C9-C10 84°; C13-C14-C15-O16 -58°; C14-C15-O16-H32 -67°,3.4
4,O1-C2-N3-C4 2°; C2-N3-C4-C5 -2°; O1-C2-C9-C10 -75°; C13-C14-C15-O16 -60°; C14-C15-O16-H32 -60°,7.7
5,O1-C2-N3-C4 178°; C2-N3-C4-C5 179°; O1-C2-C9-C10 -19°; C13-C14-C15-O16 64°; C14-C15-O16-H32 -30°; hydrogen bond O16-H···N12 2.00 Å,11.3

N#Cc1cc(C(=O)N[C@H]2CN[C@@H](S)OC2)nc(/C(Br)=N/O)n1

conformer,shape,relative energy (kJ/mol)
1,C4-C5-C6-O7 2°; C5-C6-N8-C9 -179°; C6-N8-C9-C10 90°; N11-C12-S13-H30 171°; N16-C17-C18-Br19 175°; N8 on C9 equatorial; S13 on C12 axial,0.0
2,C4-C5-C6-O7 0°; C5-C6-N8-C9 -177°; C6-N8-C9-C10 82°; N11-C12-S13-H30 -37°; N16-C17-C18-Br19 -4°; N8 on C9 equatorial; S13 on C12 axial,2.9
3,C4-C5-C6-O7 1°; C5-C6-N8-C9 -177°; C6-N8-C9-C10 85°; N11-C12-S13-H30 -168°; N16-C17-C18-Br19 6°,13.3
4,C4-C5-C6-O7 -12°; C5-C6-N8-C9 165°; C6-N8-C9-C10 168°; N11-C12-S13-H30 19°; N16-C17-C18-Br19 159°,18.9
5,C4-C5-C6-O7 3°; C5-C6-N8-C9 -175°; C6-N8-C9-C10 81°; N11-C12-S13-H30 -25°; N16-C17-C18-Br19 -9°,20.9